Geometry (computed, gas phase, Å, at the energy minimum)

33
C11H16N2O3S
H -2.195 0.048 2.608
C 1.189 -3.747 -1.646
H -2.420 3.251 -0.471
O 1.429 -1.384 1.320
C -1.627 2.522 -0.479
C -0.275 0.840 0.611
H 1.292 -4.471 -0.843
O 2.538 -1.878 -2.852
C 0.099 1.373 -1.726
H 0.639 1.204 -2.647
H 3.920 -1.546 -0.460
O 3.757 -3.887 -2.056
C 3.005 -2.118 -0.302
H -3.076 3.750 1.445
H -3.605 2.829 2.842
H 0.988 -4.250 -2.589
H -0.005 0.247 1.464
S 2.727 -2.914 -1.868
N -1.955 2.032 1.880
C -1.831 1.033 2.923
C 1.868 -1.227 0.195
C -0.924 2.305 -1.657
H -1.186 2.873 -2.538
H -3.963 2.234 1.210
C -1.300 1.800 0.681
H 1.864 -0.379 -1.626
C 0.412 0.641 -0.580
H 3.183 -2.890 0.441
H -2.406 1.359 3.785
H -0.795 0.929 3.237
C -3.216 2.742 1.832
H 0.412 -3.018 -1.430
N 1.454 -0.302 -0.704

Structure: CN(C)c1cccc(NC(=O)CS(C)(=O)=O)c1

26
C10H12N2O2
C -0.429 1.298 -0.968
C -1.545 1.375 0.039
C -1.856 -0.020 0.551
C 0.914 -1.700 0.634
N 1.827 1.761 -1.612
O 0.203 0.199 1.823
H 1.595 -2.547 0.650
C -0.447 -2.011 1.252
H -1.524 0.157 -2.433
H 1.022 2.392 0.181
H -1.539 -0.629 2.544
N 0.408 0.511 -3.067
H 2.370 0.997 -3.444
C -0.580 0.625 -2.177
C 1.383 -0.554 1.512
H 0.800 -1.364 -0.398
H -1.246 2.019 0.863
H -0.325 -2.611 2.153
H 2.089 0.115 1.022
H -1.141 -2.516 0.587
C 0.823 1.857 -0.741
H 1.828 -0.924 2.439
O -2.790 -0.659 0.122
H -2.454 1.757 -0.423
C 1.562 1.086 -2.731
C -0.949 -0.614 1.623

Structure: O=C(Cc1cncnc1)[C@H]1CCCO1

26
C10H13NO2
C -1.606 -2.659 -1.616
H 3.688 2.445 0.871
C 0.455 1.719 0.329
O 1.926 2.943 1.839
H -2.040 -2.252 0.318
N -1.546 -1.895 -0.480
H -0.075 -0.448 -2.248
C -0.279 1.050 1.310
C 3.046 2.096 1.686
C -0.859 -0.687 -0.268
C 1.151 3.014 0.659
C -0.924 -0.138 1.017
H 2.747 1.066 1.480
H 1.090 1.662 -1.713
C 0.518 1.162 -0.941
O -1.066 -2.363 -2.663
H 3.600 2.131 2.619
C -2.385 -3.943 -1.447
H -0.329 1.461 2.309
H -3.203 -3.847 -0.735
H -2.775 -4.239 -2.415
H -1.487 -0.650 1.788
H 0.421 3.802 0.841
H -1.709 -4.721 -1.095
H 1.777 3.319 -0.188
C -0.133 -0.029 -1.258

Structure: COCc1ccc(NC(C)=O)cc1

27
C10H12F2N2O
H 1.171 -2.902 3.198
C 0.336 1.721 -1.694
H -0.776 -2.166 -0.763
H -3.186 0.361 -0.937
C 1.230 -1.948 2.675
N -0.568 -1.431 1.128
H 1.063 -0.105 -0.855
C -1.233 -1.380 -0.165
N -0.627 3.771 -2.561
O 1.091 -2.837 0.472
C 0.185 0.477 -1.105
C -1.083 -0.035 -0.823
H 0.757 -1.180 3.285
H -2.289 -1.617 -0.037
F 2.782 -0.354 1.943
C -2.193 0.737 -1.150
C 2.683 -1.594 2.499
C -0.784 2.492 -2.025
C -2.052 1.985 -1.746
H 1.326 2.105 -1.900
H -0.819 -0.739 1.812
C 0.585 -2.114 1.314
F 3.292 -1.533 3.711
H -1.417 4.098 -3.092
H 3.222 -2.293 1.866
H -2.929 2.573 -1.985
H 0.233 3.905 -3.065

Structure: Nc1ccc(CNC(=O)CC(F)F)cc1

37
C13H14ClN7OS
N 1.536 -0.591 3.144
H -1.929 -3.995 0.922
N 1.709 -1.055 1.926
H 2.084 1.470 -1.025
N -3.036 -1.724 -0.911
Cl 1.198 3.189 2.795
H 2.922 -0.626 -0.892
C 1.450 1.550 2.333
C -1.258 -0.477 -2.087
H -4.437 -2.541 1.258
H -4.227 -3.776 0.257
C 0.497 2.770 -0.519
O 0.989 -0.544 -1.398
N -3.442 -0.363 -2.811
H -2.165 -2.624 1.969
C 1.691 1.171 1.012
C -0.271 -0.963 -1.178
H 0.174 3.446 0.270
H 3.097 3.643 -0.950
H -0.039 -2.194 0.562
N 1.384 0.702 3.353
H 3.903 2.614 0.233
H 1.975 -1.988 -0.268
C -2.613 -0.893 -1.900
C -0.710 -1.793 -0.185
C 1.782 -0.215 0.885
S -2.534 0.555 -3.768
H 2.753 3.842 0.765
N -1.069 0.353 -3.116
H -0.283 2.027 -0.685
N -3.906 -3.394 1.137
C -2.100 -2.143 -0.099
C 1.828 2.098 -0.174
C 2.963 3.110 -0.009
H 0.611 3.343 -1.438
C 1.975 -0.912 -0.440
C -2.502 -3.071 1.031

Structure: CC(C)c1c(Cl)nnnc1COc1cc(CN)nc2nsnc12

16
C4H8FNO2
H -2.772 1.479 -0.488
N -0.914 0.900 -1.136
C 0.492 0.958 -0.942
H 2.210 -1.459 1.676
H 1.308 -2.905 1.137
H 0.792 1.976 -0.715
C 1.255 -1.838 1.320
H -1.390 2.421 0.156
C 0.848 -1.132 0.065
H 0.508 -1.632 2.085
O 0.423 -1.663 -0.932
H -1.215 0.000 -1.477
H 0.990 0.600 -1.838
F -1.774 0.661 1.038
O 0.986 0.199 0.187
C -1.745 1.435 -0.136

Structure: CC(=O)OCNCF